Tautomers, calculated (gas phase, 298.15 K, ±0.018 eV):

tautomer A         tautomer B         ΔH (A to B) (eV)  ΔG (A to B) (eV)
CSc1ccc[nH]c1=N    CSc1cccnc1N        -0.631            -0.624
O=CC=NC=C(O)O      O=CCN=CC(=O)O      -0.433            -0.463
O=CC=NCC(=O)O      O=CCN=CC(=O)O      0.026             0.029
O=C(O)C=NC=CO      O=CCN=CC(=O)O      -0.061            -0.094
CC(C)(C)C=CC=CO    CC(C)(C)C=CCC=O    -0.167            -0.184
C=C(O)C=N          CC(=O)C=N          -0.190            -0.244
OOC(O)=C1CCCC1     O=C(OO)C1CCCC1     -1.103            -1.056
COC(=O)C(C)=C(O)O  COC(=O)C(C)C(=O)O  -0.319            -0.332
COC(O)=C(C)C(=O)O  COC(=O)C(C)C(=O)O  -0.366            -0.370